Isomers of C4H6F3OP, calculated (isolated molecules, 298.15 K, machine-learned potential, ±1.7 kJ/mol):

isomer: ΔH relative to the lowest isomer listed (kJ/mol)
- FC(F)(F)[P@@H]C[C@H]1CO1: 66
- FC(F)(F)C[P@@H][C@@H]1CO1: 41
- C=C[P@@H]COC(F)(F)F: 0